**Calculated proton affinities (gas phase, 298.15 K, ±2 kJ/mol)**

c1cc2ccoc2cn1:

| ion formed | atom | proton affinity (kJ/mol) |
| --- | --- | --- |
| c1cc2ccoc2c[nH+]1 | N | 948 |

c1cc2ccoc2nn1:

| ion formed | atom | proton affinity (kJ/mol) |
| --- | --- | --- |
| c1cc2ccoc2n[nH+]1 | N | 934 |
| c1cc2ccoc2[nH+]n1 | N | 910 |

c1cc2ccsc2cn1:

| ion formed | atom | proton affinity (kJ/mol) |
| --- | --- | --- |
| c1cc2ccsc2c[nH+]1 | N | 952 |

c1cc2ccsc2nn1:

| ion formed | atom | proton affinity (kJ/mol) |
| --- | --- | --- |
| c1cc2ccsc2n[nH+]1 | N | 940 |
| c1cc2ccsc2[nH+]n1 | N | 921 |

c1cc2cn[nH]c2nn1:

| ion formed | atom | proton affinity (kJ/mol) |
| --- | --- | --- |
| c1cc2cn[nH]c2n[nH+]1 | N | 922 |
| c1cc2cn[nH]c2[nH+]n1 | N | 899 |
| c1cc2c[nH+][nH]c2nn1 | N | 842 |

c1cc2cnncc2[nH]1:

| ion formed | atom | proton affinity (kJ/mol) |
| --- | --- | --- |
| c1cc2c[nH+]ncc2[nH]1 | N | 976 |
| c1cc2cn[nH+]cc2[nH]1 | N | 970 |